Relaxed molecules: calculated positions (Å); atoms in the order of the SMILES, hydrogens last

N#Cc1ccc(/C=C(/O)C[C@H]2CO2)cc1

atom x y z
N1 -1.490 3.576 4.573
C2 -1.435 2.846 3.675
C3 -1.360 1.943 2.564
C4 -1.700 0.599 2.729
C5 -1.618 -0.268 1.651
C6 -1.189 0.174 0.393
C7 -1.124 -0.783 -0.717
C8 -0.151 -0.885 -1.634
O9 -0.310 -1.787 -2.641
C10 1.126 -0.095 -1.663
C11 2.376 -0.938 -1.734
C12 2.430 -2.326 -1.285
O13 2.383 -2.013 -2.693
C14 -0.884 1.533 0.240
C15 -0.958 2.409 1.312
H16 -2.022 0.243 3.697
H17 -1.879 -1.309 1.782
H18 -1.937 -1.494 -0.799
H19 0.564 -1.983 -3.014
H20 1.197 0.525 -0.771
H21 1.120 0.575 -2.528
H22 3.301 -0.374 -1.732
H23 1.531 -2.788 -0.899
H24 3.371 -2.746 -0.957
H25 -0.616 1.911 -0.735
H26 -0.723 3.455 1.181

Bonds of each atom but hydrogen, with their lengths:
N1: C2 1.159
C2: N1 1.159, C3 1.434
C3: C2 1.434, C4 1.396, C15 1.395
C4: C3 1.396, C5 1.386, H16 1.080
C5: C4 1.386, C6 1.401, H17 1.081
C6: C5 1.401, C7 1.467, C14 1.401
C7: C6 1.467, C8 1.341, H18 1.083
C8: C7 1.341, O9 1.361, C10 1.502
O9: C8 1.361, H19 0.970
C10: C8 1.502, C11 1.509, H20 1.089, H21 1.094
C11: C10 1.509, C12 1.460, O13 1.441, H22 1.083
C12: C11 1.460, O13 1.443, H23 1.082, H24 1.081
O13: C11 1.441, C12 1.443
C14: C6 1.401, C15 1.386, H25 1.080
C15: C3 1.395, C14 1.386, H26 1.080

Double bond: C7=C8
Triple bond: N1#C2
Aromatic bonds: C3:C4, C3:C15, C4:C5, C5:C6, C6:C14, C14:C15

Angles: N1–C2–C3 180°, C2–C3–C4 120°, C2–C3–C15 120°, C4–C3–C15 120°, C3–C4–C5 120°, C4–C5–C6 121°, C5–C6–C7 119°, C5–C6–C14 118°, C7–C6–C14 123°, C6–C7–C8 127°, C7–C8–O9 118°, C7–C8–C10 126°, O9–C8–C10 116°, C8–C10–C11 114°, C10–C11–C12 123°, C10–C11–O13 117°, C12–C11–O13 60°, C11–C12–O13 60°, C11–O13–C12 61°, C6–C14–C15 121°, C3–C15–C14 120°

O=C(Cc1ccncc1)SCOc1ccccc1

atom x y z
O1 -3.149 -1.095 0.104
C2 -2.732 0.017 -0.080
C3 -2.630 1.070 1.007
C4 -1.274 0.915 1.650
C5 -0.188 1.690 1.258
C6 1.053 1.449 1.833
N7 1.278 0.510 2.755
C8 0.229 -0.230 3.123
C9 -1.051 -0.072 2.605
S10 -2.035 0.566 -1.633
C11 -1.644 -1.073 -2.301
O12 -0.631 -1.717 -1.577
C13 0.598 -1.108 -1.496
C14 1.088 -0.214 -2.442
C15 2.358 0.331 -2.266
C16 3.130 -0.009 -1.164
C17 2.627 -0.905 -0.225
C18 1.363 -1.454 -0.388
H19 -2.737 2.065 0.578
H20 -3.427 0.888 1.726
H21 -0.297 2.457 0.505
H22 1.912 2.036 1.532
H23 0.421 -0.989 3.870
H24 -1.855 -0.716 2.933
H25 -2.522 -1.702 -2.206
H26 -1.390 -0.928 -3.351
H27 0.501 0.070 -3.302
H28 2.738 1.027 -3.001
H29 4.113 0.423 -1.034
H30 3.208 -1.161 0.649
H31 0.946 -2.137 0.338

Bonds of each atom but hydrogen, with their lengths:
O1: C2 1.202
C2: O1 1.202, C3 1.517, S10 1.789
C3: C2 1.517, C4 1.509, H19 1.089, H20 1.089
C4: C3 1.509, C5 1.391, C9 1.391
C5: C4 1.391, C6 1.389, H21 1.080
C6: C5 1.389, N7 1.335, H22 1.083
N7: C6 1.335, C8 1.335
C8: N7 1.335, C9 1.390, H23 1.082
C9: C4 1.391, C8 1.390, H24 1.081
S10: C2 1.789, C11 1.813
C11: S10 1.813, O12 1.402, H25 1.084, H26 1.090
O12: C11 1.402, C13 1.374
C13: O12 1.374, C14 1.391, C18 1.390
C14: C13 1.391, C15 1.393, H27 1.079
C15: C14 1.393, C16 1.388, H28 1.081
C16: C15 1.388, C17 1.392, H29 1.082
C17: C16 1.392, C18 1.388, H30 1.080
C18: C13 1.390, C17 1.388, H31 1.080

Double bond: O1=C2
Aromatic bonds: C4:C5, C4:C9, C5:C6, C6:N7, N7:C8, C8:C9, C13:C14, C13:C18, C14:C15, C15:C16, C16:C17, C17:C18

Angles: O1–C2–C3 124°, O1–C2–S10 124°, C3–C2–S10 113°, C2–C3–C4 107°, C3–C4–C5 122°, C3–C4–C9 121°, C5–C4–C9 118°, C4–C5–C6 119°, C5–C6–N7 124°, C6–N7–C8 117°, N7–C8–C9 124°, C4–C9–C8 119°, C2–S10–C11 97°, S10–C11–O12 112°, C11–O12–C13 118°, O12–C13–C14 124°, O12–C13–C18 115°, C14–C13–C18 121°, C13–C14–C15 119°, C14–C15–C16 121°, C15–C16–C17 119°, C16–C17–C18 120°, C13–C18–C17 120°